Weakest bonds, computed (isolated molecules, 298.15 K, ±0.02 eV)

molecule: weakest bond, bond dissociation enthalpy (eV)
COOCCC(C)=O: O-O, 1.700
CS(=O)CC(=O)OO[N+](=O)[O-]: N-O, 1.281
CS(=O)(=O)CC(=O)CN[N+](=O)[O-]: N-N, 2.178
CC(=O)ON1CCN([N+](=O)[O-])CC1: N-N, 2.047